**Calculated geometry and vibrations (gas phase, Å, at the energy minimum)**

C=C(C)CC(=O)/C=C(\O)c1cccs1, C11H12O2S

26
C=C(C)CC(=O)/C=C(\O)c1cccs1
H 1.2261 -0.3037 2.3339
H -1.8865 -2.4753 -2.1796
C -0.2203 -0.2661 0.5125
H 1.6935 -2.0735 -3.0128
S -1.4584 2.5705 -0.1326
C 0.1386 0.7921 1.2999
H 0.6763 3.1808 2.6983
H -0.8945 -0.1209 -0.3176
H -1.2093 -2.8682 0.0263
C -0.6541 4.4276 1.4323
C -0.3478 2.1496 1.1125
H -2.0758 4.9208 -0.1748
C 0.1350 -2.4330 -1.5785
C 1.5771 -2.2572 -1.9473
H 2.0165 -1.4198 -1.4014
O 0.9768 0.6606 2.3194
H 0.3921 -3.6069 0.2056
C -0.8533 -2.3427 -2.4705
C -0.0088 3.2445 1.8683
H 2.1520 -3.1452 -1.6797
H -0.6491 -2.1425 -3.5132
O 1.0993 -1.8002 1.7026
H -0.5234 5.3948 1.8909
C -1.4692 4.2072 0.3562
C -0.1392 -2.7142 -0.1250
C 0.3062 -1.5793 0.7742

Harmonic vibrations (cm^-1): 16, 34, 55, 67, 98, 118, 167, 188, 227, 257, 307, 367, 385, 408, 440, 465, 503, 562, 571, 637, 676, 714, 724, 732, 767, 788, 839, 858, 868, 876, 918, 929, 930, 952, 962, 1001, 1042, 1054, 1069, 1086, 1104, 1159, 1225, 1255, 1286, 1308, 1329, 1386, 1401, 1419, 1450, 1468, 1468, 1471, 1490, 1500, 1556, 1649, 1678, 1707, 3030, 3046, 3090, 3106, 3128, 3132, 3142, 3215, 3223, 3232, 3240, 3255
Zero-point energy: 5.567 eV
Entropy at 298.15 K (vibrations below 60 cm^-1 counted as 60): 496.4 J/(mol K)
Rotational constants (GHz): 1.126, 0.331, 0.275

CCc1cc2ccc(Cl)cc2o1, C10H9ClO

21
CCc1cc2ccc(Cl)cc2o1
H 3.7135 2.3202 0.5386
H -2.9351 -1.3350 1.4376
C 2.9122 1.6275 0.3305
C 0.9512 -0.2045 -0.2046
Cl 4.8857 -0.2046 0.1371
H -2.1461 -2.5727 0.4616
C -0.8445 1.1542 -0.0928
C 0.5904 1.1248 0.0291
O -0.1515 -0.9625 -0.4535
C -1.2312 -0.1103 -0.3812
H -3.8640 -2.2392 0.2378
H -2.5612 -1.1966 -1.6002
C -2.8971 -1.7856 0.4470
H -1.4998 2.0006 0.0166
H 1.3564 3.0938 0.4889
H 2.5071 -1.7015 -0.3703
H -3.3026 0.0561 -0.6181
C -2.5559 -0.7369 -0.6099
C 3.2237 0.2848 0.0889
C 2.2550 -0.6690 -0.1851
C 1.5939 2.0564 0.3019

Harmonic vibrations (cm^-1): 57, 75, 141, 172, 232, 239, 294, 321, 359, 405, 442, 478, 548, 610, 653, 693, 712, 754, 789, 804, 833, 841, 872, 925, 954, 960, 996, 1078, 1086, 1098, 1141, 1162, 1212, 1260, 1273, 1302, 1332, 1365, 1377, 1416, 1461, 1484, 1503, 1506, 1515, 1626, 1652, 1659, 3046, 3049, 3100, 3128, 3135, 3197, 3217, 3226, 3258
Zero-point energy: 4.465 eV
Entropy at 298.15 K (vibrations below 60 cm^-1 counted as 60): 420.9 J/(mol K)
Rotational constants (GHz): 2.360, 0.404, 0.354